Distorted molecules, computed positions (Å) and forces (kcal/mol/Å, ±0.2). Atoms in the order of the SMILES, hydrogens last

# C=CC/C(=N\O)c1ccc(F)cc1

Energy above the relaxed shape: 46.6 kcal/mol

Positions:
C1 0.706 2.732 1.873
C2 0.470 2.560 0.525
C3 -0.674 1.771 -0.058
C4 -0.187 0.610 -0.892
N5 0.092 0.792 -2.124
O6 -0.096 2.103 -2.535
C7 -0.178 -0.653 -0.444
C8 -0.043 -0.983 0.974
C9 0.204 -2.223 1.413
C10 0.054 -3.375 0.622
F11 0.208 -4.543 1.020
C12 -0.059 -3.170 -0.885
C13 -0.278 -1.783 -1.286
H14 1.580 3.306 2.191
H15 -0.026 2.351 2.591
H16 1.154 2.972 -0.212
H17 -1.257 2.484 -0.637
H18 -1.375 1.424 0.812
H19 0.144 2.130 -3.413
H20 0.021 -0.107 1.640
H21 0.236 -2.404 2.483
H22 -0.125 -3.922 -1.515
H23 -0.342 -1.716 -2.383

Forces:
C1 -11.1 -1.5 -52.7
C2 12.4 -0.7 47.4
C3 -23.6 0.6 55.6
C4 -31.5 123.8 -31.0
N5 12.8 -3.5 -34.4
O6 -20.0 11.8 73.8
C7 1.9 -161.6 82.3
C8 5.9 83.3 -60.3
C9 -25.0 -73.2 37.0
C10 5.3 122.9 -150.9
F11 10.2 -92.6 50.0
C12 -13.2 141.9 162.1
C13 28.5 -60.7 -18.0
H14 -10.9 -6.1 1.9
H15 11.2 2.9 -2.2
H16 0.9 -0.3 3.9
H17 -1.8 -8.0 -8.5
H18 30.3 9.1 -36.5
H19 20.4 -7.5 -66.0
H20 -0.5 -18.0 -2.6
H21 8.3 2.1 -0.2
H22 -6.0 -79.3 -66.2
H23 -4.7 14.5 15.5

# O=C(NCCl)NCCl

Energy above the relaxed shape: 9.0 kcal/mol

Positions:
O1 1.219 0.190 -0.761
C2 0.177 0.039 -0.163
N3 -0.665 1.046 0.093
C4 -0.286 2.343 -0.208
Cl5 0.633 3.157 1.151
N6 -0.124 -1.183 0.471
C7 0.532 -2.339 0.073
Cl8 -0.134 -3.050 -1.438
H9 -1.361 0.923 0.866
H10 0.340 2.345 -1.031
H11 -1.217 3.045 -0.350
H12 -1.102 -1.261 0.656
H13 1.572 -2.125 -0.204
H14 0.420 -3.139 0.835

Forces:
O1 -1.6 -0.7 -11.4
C2 51.3 -38.8 13.5
N3 -64.5 -2.9 40.7
C4 -62.2 61.8 29.0
Cl5 -1.3 -4.9 -4.8
N6 -15.6 43.1 -3.1
C7 19.0 -29.0 -0.4
Cl8 -7.4 -5.3 -9.4
H9 25.1 4.1 -28.9
H10 26.5 2.7 -34.9
H11 43.5 -35.6 3.5
H12 -10.0 -10.6 5.9
H13 -9.2 0.2 12.6
H14 6.5 15.9 -12.3